Geometry and vibrations (computed, gas phase, Å, at the energy minimum):

CN(C)[C@H]1C[C@H]1S(C)(=O)=O, C6H13NO2S:

23
CN(C)[C@H]1C[C@H]1S(C)(=O)=O C6H13NO2S
C -0.0428 -2.1246 0.2430
H -1.8999 -0.3738 1.0427
C -0.9852 0.0255 0.6015
H -0.1896 -1.2880 2.7871
H 0.1918 1.8749 0.7114
C -0.8227 1.5156 0.6239
H 1.4955 -1.4144 2.2496
H 1.7431 0.3912 -0.7533
H -0.3218 -2.0721 -0.8055
O -0.1816 -0.5428 -2.6203
C -1.1976 0.8194 -0.6557
H 2.0995 0.9803 -2.4120
H -1.5748 2.1262 1.0983
S -0.1559 0.7861 -2.0789
C 0.5835 -0.8278 2.1549
H -0.8342 -2.6408 0.8054
H -2.2138 0.9323 -1.0101
H 0.8749 -2.7032 0.3348
H 1.5536 2.1366 -1.1699
C 1.4857 1.1124 -1.5236
O -0.5713 1.8862 -2.9004
H 0.7752 0.1785 2.5222
N 0.1884 -0.7778 0.7549

Vibrational wavenumbers, cm⁻¹: 60, 100, 136, 188, 212, 244, 250, 262, 269, 316, 334, 364, 415, 439, 493, 520, 607, 668, 770, 793, 843, 945, 975, 980, 993, 1046, 1064, 1071, 1081, 1127, 1128, 1146, 1166, 1203, 1221, 1252, 1322, 1337, 1358, 1365, 1411, 1445, 1456, 1472, 1480, 1495, 1498, 1503, 1514, 1522, 2957, 2961, 3053, 3060, 3083, 3090, 3130, 3153, 3154, 3166, 3176, 3181, 3248
Zero-point energy: 5.286 eV
Entropy at 298.15 K (vibrations below 60 cm^-1 counted as 60): 427.8 J/(mol K)
Rotational constants (GHz): 2.049, 0.842, 0.756

O=[N+]([O-])c1cc(S)[nH]n1, C3H3N3O2S:

12
O=[N+]([O-])c1cc(S)[nH]n1 C3H3N3O2S
H -1.8976 -0.4334 1.5218
H 1.9156 0.1344 -0.1234
S 0.7259 -0.2311 2.8774
H 0.6347 1.0801 3.1346
N -1.1316 -0.2924 0.8861
N 0.0202 0.0373 -2.3654
O 1.1749 0.1816 -2.7486
C -0.1546 -0.0670 -0.9320
N -1.3629 -0.2460 -0.4229
C 0.8620 0.0024 0.0287
C 0.1801 -0.1435 1.2180
O -0.9665 -0.0224 -3.0742

Vibrational wavenumbers, cm⁻¹: 56, 128, 162, 178, 291, 316, 370, 530, 569, 586, 630, 691, 774, 838, 845, 966, 997, 1010, 1101, 1228, 1258, 1362, 1421, 1454, 1488, 1560, 1611, 2686, 3303, 3654
Zero-point energy: 1.988 eV
Entropy at 298.15 K (vibrations below 60 cm^-1 counted as 60): 375.7 J/(mol K)
Rotational constants (GHz): 4.515, 0.748, 0.644

O=C1NC(=O)[C@H](Cc2ccccc2)[C@H]1CCO, C13H15NO3:

32
O=C1NC(=O)[C@H](Cc2ccccc2)[C@H]1CCO C13H15NO3
C -1.5892 -0.3025 -0.6569
H -0.1609 4.7573 0.5426
H -2.6307 -0.6239 -0.5888
C 1.0521 1.0990 1.0119
C -1.0916 -2.7220 -0.1170
C 0.1770 3.7394 0.6744
H 0.1207 -4.4419 -0.1097
C 1.0632 3.1733 -0.2380
N 0.0807 -3.4414 -0.0016
H 1.0561 -0.8645 -0.9073
H 2.5405 -0.4524 1.0128
H 2.1890 1.4307 -0.7793
C 1.2100 -2.6565 0.1570
H -0.9440 3.4253 2.4772
O -0.9501 -1.5467 -2.6636
H 1.4202 3.7533 -1.0775
H -1.0506 -1.1296 1.2368
C 1.4962 1.8644 -0.0683
H -1.9017 0.3028 -2.6949
C -0.2624 2.9909 1.7594
H -0.1717 1.1005 2.7718
H -1.5287 0.7038 -0.2393
C -0.7641 -1.2679 0.1883
H 1.2145 -0.7145 2.1338
H -0.2117 0.2666 -2.2206
C 1.4631 -0.3423 1.1379
H -1.7613 -2.0528 -2.5655
C 0.1748 1.6796 1.9249
C 0.7653 -1.2051 0.0894
C -1.1624 -0.2544 -2.1145
O 2.3301 -3.0750 0.3025
O -2.1723 -3.1937 -0.3779

Vibrational wavenumbers, cm⁻¹: 32, 36, 51, 74, 85, 128, 148, 164, 205, 228, 269, 319, 351, 372, 412, 413, 450, 478, 540, 567, 586, 620, 628, 637, 656, 678, 713, 730, 766, 802, 829, 861, 878, 910, 924, 950, 963, 989, 1007, 1009, 1018, 1050, 1063, 1072, 1107, 1116, 1148, 1158, 1174, 1196, 1199, 1218, 1233, 1247, 1279, 1294, 1326, 1337, 1349, 1359, 1372, 1376, 1382, 1392, 1400, 1430, 1484, 1488, 1496, 1530, 1533, 1632, 1654, 1792, 1836, 3021, 3032, 3043, 3047, 3062, 3088, 3100, 3102, 3165, 3169, 3187, 3196, 3208, 3624, 3811
Zero-point energy: 7.194 eV
Entropy at 298.15 K (vibrations below 60 cm^-1 counted as 60): 517.5 J/(mol K)
Rotational constants (GHz): 0.780, 0.330, 0.285

O=C1NC(=O)[C@@H](CCO)[C@H]1Cc1ccccc1, C13H15NO3:

32
O=C1NC(=O)[C@@H](CCO)[C@H]1Cc1ccccc1 C13H15NO3
H 1.8788 -4.1477 -2.4668
H -0.1875 2.3879 -0.3271
H 0.0073 0.8883 -1.2314
C 1.9782 -0.9534 -1.3349
H 0.8017 -2.6025 1.3729
O 0.7076 1.3596 3.4739
N -1.3621 1.7759 2.5605
H 2.4990 -1.8664 -3.2047
H -1.7085 2.3918 3.2788
C -2.0870 1.4636 1.4321
C 1.4938 -1.1365 -0.0412
H -0.3610 -0.7664 1.8979
C 1.1587 -2.4298 0.3652
O -2.5715 3.0218 -1.2188
C -0.0563 0.1882 1.4579
C -1.1875 0.6505 0.5130
C -1.8057 1.9187 -1.6513
H 1.0313 -4.5008 -0.1661
O -3.2278 1.8169 1.2347
C 1.7722 -3.3099 -1.7929
C 1.2935 -3.5072 -0.5013
C 1.3559 0.0273 0.9081
H -1.7621 -0.1933 0.1305
H 2.0170 -0.1116 1.7655
H -3.1201 2.7282 -0.4840
H 1.6759 0.9457 0.4162
H 2.2562 0.0408 -1.6620
H -2.4457 1.0602 -1.8821
C -0.1185 1.1636 2.6216
H -1.3338 2.2322 -2.5811
C 2.1184 -2.0298 -2.2062
C -0.7106 1.4940 -0.6770

Vibrational wavenumbers, cm⁻¹: 21, 34, 46, 64, 96, 134, 162, 184, 208, 237, 242, 293, 350, 400, 412, 431, 472, 491, 554, 563, 601, 613, 629, 651, 656, 711, 731, 738, 752, 791, 828, 860, 861, 899, 928, 942, 964, 989, 1007, 1017, 1019, 1051, 1055, 1080, 1108, 1119, 1162, 1173, 1180, 1200, 1202, 1229, 1231, 1245, 1267, 1310, 1329, 1338, 1345, 1360, 1369, 1378, 1383, 1400, 1409, 1450, 1479, 1487, 1500, 1511, 1535, 1632, 1654, 1786, 1837, 3005, 3032, 3036, 3053, 3080, 3094, 3099, 3100, 3167, 3168, 3187, 3196, 3209, 3619, 3774
Zero-point energy: 7.203 eV
Entropy at 298.15 K (vibrations below 60 cm^-1 counted as 60): 516.7 J/(mol K)
Rotational constants (GHz): 0.708, 0.303, 0.242

C=C(CO/C=C/CO)Cc1ccccc1, C13H16O2:

31
C=C(CO/C=C/CO)Cc1ccccc1 C13H16O2
C 1.3502 1.7501 -0.3459
C -0.8919 0.6434 1.5630
H -1.6425 -0.7544 3.0060
C -2.7564 -0.8334 1.1695
H 1.8028 1.8753 -2.4184
H 2.0652 2.4790 1.5006
H 3.2794 1.5332 0.4782
H 2.6637 0.5745 -1.5785
C -1.7547 -0.3518 2.0086
H -3.4233 -1.6124 1.5107
H -0.4189 2.6512 -1.1411
H -2.1365 1.1027 -1.5438
H -0.2509 -2.1395 1.2885
O 0.7083 0.2331 -2.1682
O 0.4424 -2.8069 1.2827
H 1.8638 -3.4659 0.0289
C -1.0215 1.1799 0.2824
H 0.2702 -3.3502 -0.7182
C 1.7097 1.1014 -1.6565
H -0.1015 0.9984 2.2123
C 2.2785 1.9280 0.5949
C 0.9682 -2.8501 -0.0390
C -2.0345 0.7014 -0.5441
H -3.6719 -0.6672 -0.7645
H -0.1936 -1.5550 -2.0615
H 2.0401 -0.9144 -0.0395
C -2.8946 -0.3018 -0.1078
C 1.2872 -1.4881 -0.5612
H -0.0629 3.0702 0.5322
C 0.5892 -0.9829 -1.5810
C -0.0635 2.2523 -0.1896

Vibrational wavenumbers, cm⁻¹: 34, 58, 65, 85, 90, 113, 148, 183, 215, 250, 298, 348, 359, 394, 403, 411, 422, 488, 494, 520, 618, 628, 655, 709, 723, 754, 822, 841, 860, 869, 920, 924, 932, 947, 964, 978, 988, 1004, 1006, 1019, 1046, 1049, 1051, 1101, 1142, 1171, 1186, 1196, 1200, 1225, 1242, 1292, 1308, 1317, 1324, 1347, 1353, 1371, 1383, 1395, 1435, 1456, 1483, 1488, 1497, 1518, 1532, 1632, 1650, 1698, 1706, 3010, 3036, 3042, 3092, 3092, 3094, 3138, 3173, 3177, 3187, 3189, 3194, 3201, 3206, 3227, 3787
Zero-point energy: 7.140 eV
Entropy at 298.15 K (vibrations below 60 cm^-1 counted as 60): 503.9 J/(mol K)
Rotational constants (GHz): 0.702, 0.579, 0.444

C=C(CO/C=C\CO)Cc1ccccc1, C13H16O2:

31
C=C(CO/C=C\CO)Cc1ccccc1 C13H16O2
C -1.8529 0.1910 -1.5615
C -2.9192 0.4623 2.1704
H -2.0586 2.2052 0.4708
O 3.4274 -0.0693 -0.5740
O 0.4375 -0.4442 1.7811
H 3.2371 -2.1679 1.3317
C 1.3260 -1.4734 1.7172
C -1.7740 0.3651 1.4944
C -0.9234 0.9117 -0.8107
C -1.2867 1.4385 0.5569
H 2.6225 -0.3578 -1.0127
H -3.5711 1.3161 2.0461
C 2.5891 -1.3029 1.3252
C -0.9164 -0.8566 1.6082
C 0.3451 1.1263 -1.3454
H 0.0115 -0.4813 -4.3125
C -0.2494 -0.0913 -3.3390
C -1.5206 -0.3073 -2.8157
H -2.2518 -0.8654 -3.3838
H -0.9903 -1.4448 0.6876
H -3.2311 -0.3072 2.8632
H -2.8415 0.0153 -1.1550
H 4.0825 0.2270 1.3036
H 0.9448 -2.4394 2.0325
H 1.0774 1.6820 -0.7739
H 1.6705 0.8134 -3.0031
H -1.2321 -1.4780 2.4501
H -0.4053 1.9095 0.9940
C 3.1362 -0.0079 0.8209
H 2.4345 0.7997 1.0357
C 0.6822 0.6315 -2.6025

Vibrational wavenumbers, cm⁻¹: 26, 36, 58, 78, 86, 98, 119, 137, 219, 254, 281, 297, 338, 375, 404, 415, 436, 489, 520, 575, 611, 627, 662, 714, 727, 757, 778, 839, 869, 874, 921, 930, 942, 951, 956, 994, 998, 1003, 1011, 1019, 1040, 1049, 1054, 1100, 1113, 1154, 1172, 1198, 1206, 1227, 1230, 1265, 1279, 1312, 1326, 1342, 1364, 1367, 1393, 1416, 1451, 1463, 1476, 1489, 1507, 1517, 1532, 1632, 1652, 1706, 1717, 3006, 3044, 3050, 3058, 3091, 3108, 3143, 3144, 3167, 3174, 3186, 3192, 3200, 3206, 3233, 3811
Zero-point energy: 7.128 eV
Entropy at 298.15 K (vibrations below 60 cm^-1 counted as 60): 513.5 J/(mol K)
Rotational constants (GHz): 0.637, 0.559, 0.344